## Reaction energies (calculated, gas phase, 298.15 K, ±0.03 eV)

reaction,type,heat of reaction (eV)
CC1COC(N[N+](=O)[O-])C1 + ClCl ⇌ O=[N+]([O-])NC1CC(CCl)CO1 + Cl,chlorination of a saturated carbon,-1.202
CC1COC(N[N+](=O)[O-])C1 + ClCl ⇌ CC1(Cl)COC(N[N+](=O)[O-])C1 + Cl,chlorination of a saturated carbon,-1.397
CC1COC(OP(=O)(O)O)C1 + ClCl ⇌ O=P(O)(O)OC1CC(CCl)CO1 + Cl,chlorination of a saturated carbon,-1.197
CC1COC(OP(=O)(O)O)C1 + ClCl ⇌ CC1COC(Cl)(OP(=O)(O)O)C1 + Cl,chlorination of a saturated carbon,-1.305
CC1COC(P(=O)(O)O)C1 + ClCl ⇌ CC1COC(P(=O)(O)O)C1Cl + Cl,chlorination of a saturated carbon,-1.274
CC1COC(P(=O)(O)O)C1 + ClCl ⇌ CC1CC(P(=O)(O)O)OC1Cl + Cl,chlorination of a saturated carbon,-1.474
CC1COC(S)C1 + ClCl ⇌ CC1COC(S)C1Cl + Cl,chlorination of a saturated carbon,-1.252
CC1COC(S)C1 + ClCl ⇌ CC1COC(S)(Cl)C1 + Cl,chlorination of a saturated carbon,-1.332
CC1COC(c2ccccc2)C1 + O[N+](=O)[O-] ⇌ CC1COC(c2cccc([N+](=O)[O-])c2)C1 + O,nitration of the aromatic ring with nitric acid,-1.350
CC1COC(c2ccccc2)C1 + ClCl ⇌ CC1COC(c2ccccc2Cl)C1 + Cl,chlorination of the aromatic ring,-1.312
CCC1CC(C(=O)O)CO1 + C ⇌ CC + CC1CC(C(=O)O)CO1,exchange of groups with methane,0.116
CCC1CC(C(=O)O)CO1 ⇌ CCC1CCCO1 + O=C=O,loss of carbon dioxide,-0.239